Computed bond dissociation enthalpies of CN(C)CCc1cccc(S)c1 (isolated molecules, 298.15 K, machine-learned potential, ±2 kJ/mol):

{"bond": "C-C", "radicals_formed": "[CH2]N(C)C + [CH2]c1cccc(S)c1", "bond_dissociation_enthalpy_kj_per_mol": 289.2}
{"bond": "C-N", "radicals_formed": "[CH3] (methyl radical) + C[N]CCc1cccc(S)c1", "bond_dissociation_enthalpy_kj_per_mol": 324.8}
{"bond": "C-N", "radicals_formed": "C[N]C + [CH2]Cc1cccc(S)c1", "bond_dissociation_enthalpy_kj_per_mol": 333.2}
{"bond": "S-H", "radicals_formed": "CN(C)CCc1cccc([S])c1 + [H] (hydrogen atom)", "bond_dissociation_enthalpy_kj_per_mol": 335.5}
{"bond": "C-S", "radicals_formed": "CN(C)CCc1c[c]ccc1 + [SH] (sulfanyl radical)", "bond_dissociation_enthalpy_kj_per_mol": 366.8}
{"bond": "C-H", "radicals_formed": "CN(C)C[CH]c1cccc(S)c1 + [H] (hydrogen atom)", "bond_dissociation_enthalpy_kj_per_mol": 366.9}
{"bond": "C-H", "radicals_formed": "CN(C)[CH]Cc1cccc(S)c1 + [H] (hydrogen atom)", "bond_dissociation_enthalpy_kj_per_mol": 385.8}
{"bond": "C-H", "radicals_formed": "[CH2]N(C)CCc1cccc(S)c1 + [H] (hydrogen atom)", "bond_dissociation_enthalpy_kj_per_mol": 386.0}
{"bond": "C-C", "radicals_formed": "[CH2]CN(C)C + Sc1c[c]ccc1", "bond_dissociation_enthalpy_kj_per_mol": 429.0}
{"bond": "C-H", "radicals_formed": "CN(C)CCc1c[c]cc(S)c1 + [H] (hydrogen atom)", "bond_dissociation_enthalpy_kj_per_mol": 470.6}
{"bond": "C-H", "radicals_formed": "CN(C)CCc1[c]c(S)ccc1 + [H] (hydrogen atom)", "bond_dissociation_enthalpy_kj_per_mol": 471.9}
{"bond": "C-H", "radicals_formed": "CN(C)CCc1cc[c]c(S)c1 + [H] (hydrogen atom)", "bond_dissociation_enthalpy_kj_per_mol": 473.2}
{"bond": "C-H", "radicals_formed": "CN(C)CCc1[c]ccc(S)c1 + [H] (hydrogen atom)", "bond_dissociation_enthalpy_kj_per_mol": 474.0}